Enthalpies of isomers of C7H7NO2S, calculated (isolated molecules, 298.15 K, ±0.2 kcal/mol)

isomer	enthalpy above the lowest of these (kcal/mol)
O=CC/C(=N\O)c1cccs1	0.0
O=CC/C(=N/O)c1cccs1	1.4